# Computed reaction enthalpies from bond strengths (isolated molecules, 298.15 K, bond dissociation enthalpies in kcal/mol, ±0.7 kcal/mol)

CC(C)(C)c1cccc(CCS(C)(=O)=O)c1 + BrBr (bromine) -> CS(=O)(=O)CBr + CC(C)(C)c1cccc(CBr)c1; broken C-C in CC(C)(C)c1cccc(CCS(C)(=O)=O)c1 82.6, Br-Br in BrBr (bromine) 46.0; formed C-Br in CS(=O)(=O)CBr 68.9, C-Br in CC(C)(C)c1cccc(CBr)c1 58.6; ΔH 128.6 - 127.5 = 1.1 kcal/mol